Isomers (computed, isolated molecules, 298.15 K):

**C6H8N2O (±0.8 kJ/mol)**

isomer: ΔH relative to the lowest isomer listed (kJ/mol)
- C/N=C(\CC#N)CC=O: 0.0
- C/N=C(/CC#N)CC=O: 1.2

**C12H19N3O (±1.1 kJ/mol)**

- CC(C)(C)c1nc(/N=C/[C@H]2CCCO2)c[nH]1: 0.0
- CC(C)(C)c1nc(/N=C\[C@H]2CCCO2)c[nH]1: 8.1

**C5H7ClO3 (±1.7 kJ/mol)**

- O=C(O)C/C(O)=C/CCl: 0.0
- COC(=O)[C@H](C=O)CCl: 40.6
- C=CCOC(=O)[C@H](O)Cl: 73.9
- O=C(C[C@H]1CO1)[C@H](O)Cl: 150.0
- O=C(C/C=C/CCl)OO: 277.5

**C8H6O5 (±2 kJ/mol)**

- CC(=O)Oc1cc(C=O)c(C=O)o1: 0.0
- COC(=O)C(=O)C(=O)c1ccco1: 36.6

**C8H14FN5O2 (±1.1 kJ/mol)**

- CC(C)O/N=C/C[C@H](F)N(C)c1nnno1: 0.0
- CC(C)O/N=C\C[C@H](F)N(C)c1nnno1: 0.8

**C7H9NO2 (±1.9 kJ/mol)**

- OCCc1ccnc(O)c1: 0.0
- CNC(=O)Cc1ccco1: 35.7
- OCc1ccncc1CO: 57.2
- CC#CCC(=O)C(=O)CN: 213.5
- C#CCO/C=C\NC(C)=O: 242.2
- C#CC[C@](O)(C#N)COC: 273.5